Conformers of O=C/C=C\C=C\[N+](=O)[O-] (computed, isolated molecules, atoms numbered as in the SMILES, hydrogens last, machine-learned potential, ±0.004 eV)

conformer  shape                                                   energy above the lowest (eV)
1          O1-C2-C3-C4 -180°; C3-C4-C5-C6 -180°; C5-C6-N7-O8 180°  0.000
2          O1-C2-C3-C4 172°; C3-C4-C5-C6 -45°; C5-C6-N7-O8 -2°     0.133
3          O1-C2-C3-C4 -24°; C3-C4-C5-C6 27°; C5-C6-N7-O8 -177°    0.183